# Calculated bond lengths and angles (isolated molecules, atoms numbered as in the SMILES, hydrogens last)

## CN(C)CN(c1ccccn1)[C@@H]1CCCOC1

bond: length (Å)
- C1-N2: 1.451
- N2-C3: 1.450
- N2-C4: 1.456
- C4-N5: 1.441
- N5-C6: 1.384
- C6:C7: 1.412
- C7:C8: 1.380
- C8:C9: 1.393
- C9:C10: 1.382
- C10:N11: 1.337
- N5-C12: 1.463
- C12-C13: 1.527
- C13-C14: 1.525
- C14-C15: 1.517
- C15-O16: 1.416
- O16-C17: 1.417
- N11:C6: 1.338
- C17-C12: 1.527

angle: value (degrees)
- C1-N2-C3: 110.7
- C1-N2-C4: 112.2
- C3-N2-C4: 109.6
- N2-C4-N5: 113.1
- C4-N5-C6: 121.0
- C4-N5-C12: 117.3
- C6-N5-C12: 118.2
- N5-C6-C7: 122.1
- N5-C6-N11: 116.6
- C7-C6-N11: 121.3
- C6-C7-C8: 118.8
- C7-C8-C9: 119.9
- C8-C9-C10: 117.1
- C9-C10-N11: 124.3

## CN(C)CN[C@@H]1CC[C@H](C(N)=O)C1

bond: length (Å)
- C1-N2: 1.453
- N2-C3: 1.454
- N2-C4: 1.447
- C4-N5: 1.455
- N5-C6: 1.468
- C6-C7: 1.524
- C7-C8: 1.531
- C8-C9: 1.552
- C9-C10: 1.518
- C10-N11: 1.358
- C10=O12: 1.219
- C9-C13: 1.551
- C13-C6: 1.531

angle: value (degrees)
- C1-N2-C3: 110.1
- C1-N2-C4: 109.9
- C3-N2-C4: 111.7
- N2-C4-N5: 110.2
- C4-N5-C6: 112.6
- N5-C6-C7: 109.7
- N5-C6-C13: 111.4
- C7-C6-C13: 102.2
- C6-C7-C8: 104.2
- C7-C8-C9: 105.0
- C8-C9-C10: 112.0
- C8-C9-C13: 105.2
- C10-C9-C13: 114.0
- C9-C10-N11: 114.7

## CN(C)CN[C@@H]1CC[C@@H]2CCC[C@@H]21

bond: length (Å)
- C1-N2: 1.450
- N2-C3: 1.454
- N2-C4: 1.447
- C4-N5: 1.447
- N5-C6: 1.452
- C6-C7: 1.524
- C7-C8: 1.526
- C8-C9: 1.536
- C9-C10: 1.537
- C10-C11: 1.525
- C11-C12: 1.526
- C12-C13: 1.536
- C13-C6: 1.542
- C13-C9: 1.564

angle: value (degrees)
- C1-N2-C3: 110.2
- C1-N2-C4: 110.4
- C3-N2-C4: 111.0
- N2-C4-N5: 110.0
- C4-N5-C6: 113.2
- N5-C6-C7: 112.4
- N5-C6-C13: 114.1
- C7-C6-C13: 103.6
- C6-C7-C8: 102.6
- C7-C8-C9: 103.8
- C8-C9-C10: 113.9
- C8-C9-C13: 105.8
- C10-C9-C13: 105.1
- C9-C10-C11: 104.3

## CN(C)CN[C@@H]1CC[C@@H]2CCC[C@H]21

bond: length (Å)
- C1-N2: 1.449
- N2-C3: 1.451
- N2-C4: 1.453
- C4-N5: 1.446
- N5-C6: 1.458
- C6-C7: 1.557
- C7-C8: 1.551
- C8-C9: 1.518
- C9-C10: 1.519
- C10-C11: 1.558
- C11-C12: 1.557
- C12-C13: 1.519
- C13-C6: 1.521
- C13-C9: 1.521

angle: value (degrees)
- C1-N2-C3: 110.6
- C1-N2-C4: 109.9
- C3-N2-C4: 111.0
- N2-C4-N5: 111.6
- C4-N5-C6: 114.9
- N5-C6-C7: 110.4
- N5-C6-C13: 115.1
- C7-C6-C13: 103.1
- C6-C7-C8: 107.0
- C7-C8-C9: 102.2
- C8-C9-C10: 125.7
- C8-C9-C13: 102.7
- C10-C9-C13: 102.7
- C9-C10-C11: 102.9

## CN(C)CN[C@@H]1COC[C@@H]([Si](C)(C)C)C1

bond: length (Å)
- C1-N2: 1.450
- N2-C3: 1.450
- N2-C4: 1.461
- C4-N5: 1.443
- N5-C6: 1.457
- C6-C7: 1.522
- C7-O8: 1.413
- O8-C9: 1.419
- C9-C10: 1.528
- C10-Si11: 1.897
- Si11-C12: 1.873
- Si11-C13: 1.869
- Si11-C14: 1.870
- C10-C15: 1.535
- C15-C6: 1.521

angle: value (degrees)
- C1-N2-C3: 110.5
- C1-N2-C4: 109.9
- C3-N2-C4: 111.4
- N2-C4-N5: 115.0
- C4-N5-C6: 115.2
- N5-C6-C7: 108.4
- N5-C6-C15: 111.8
- C7-C6-C15: 108.6
- C6-C7-O8: 111.6
- C7-O8-C9: 111.2
- O8-C9-C10: 111.9
- C9-C10-Si11: 113.6
- C9-C10-C15: 108.6
- Si11-C10-C15: 115.2

## CN(C)CNc1cncc(CO)n1

bond: length (Å)
- C1-N2: 1.451
- N2-C3: 1.452
- N2-C4: 1.450
- C4-N5: 1.439
- N5-C6: 1.371
- C6:C7: 1.405
- C7:N8: 1.328
- N8:C9: 1.334
- C9:C10: 1.389
- C10-C11: 1.509
- C11-O12: 1.404
- C10:N13: 1.331
- N13:C6: 1.336

angle: value (degrees)
- C1-N2-C3: 110.8
- C1-N2-C4: 109.9
- C3-N2-C4: 111.4
- N2-C4-N5: 112.1
- C4-N5-C6: 122.1
- N5-C6-C7: 122.7
- N5-C6-N13: 116.5
- C7-C6-N13: 120.9
- C6-C7-N8: 121.3
- C7-N8-C9: 117.4
- N8-C9-C10: 121.5
- C9-C10-C11: 122.2
- C9-C10-N13: 121.5
- C11-C10-N13: 116.4